# Conformers (calculated, isolated molecules, atoms numbered as in the SMILES, hydrogens last, from a machine-learned potential, ±0.004 eV)

## NN[C@H]1N[C@@H](CC(=O)c2ccncn2)C[C@H]1C(=O)O

| conformer | shape | ΔE (eV) |
| --- | --- | --- |
| 1 | H20-N1-N2-C3 145°; N1-N2-C3-N4 60°; N4-C5-C6-C7 -176°; C5-C6-C7-O8 3°; C6-C7-C9-C10 179°; hydrogen bond O19-H···N4 1.81 Å | 0.000 |
| 2 | H20-N1-N2-C3 32°; N1-N2-C3-N4 -39°; N4-C5-C6-C7 -175°; C5-C6-C7-O8 5°; C6-C7-C9-C10 -178°; hydrogen bond N1-H···N4 2.27 Å | 0.011 |
| 3 | H20-N1-N2-C3 87°; N1-N2-C3-N4 177°; N4-C5-C6-C7 58°; C5-C6-C7-O8 8°; C6-C7-C9-C10 177°; hydrogen bond O19-H···O8 1.82 Å | 0.024 |
| 4 | H20-N1-N2-C3 -162°; N1-N2-C3-N4 68°; N4-C5-C6-C7 -174°; C5-C6-C7-O8 3°; C6-C7-C9-C10 -180°; hydrogen bond N1-H···N4 2.29 Å; hydrogen bond N2-H···O18 2.18 Å | 0.069 |
| 5 | H20-N1-N2-C3 100°; N1-N2-C3-N4 164°; N4-C5-C6-C7 177°; C5-C6-C7-O8 -101°; C6-C7-C9-C10 -174°; hydrogen bond N1-H···O18 2.28 Å | 0.073 |

## C[C@H](O)c1cc(Cl)cc(C(F)(F)F)c1

| conformer | shape | ΔE (eV) |
| --- | --- | --- |
| 1 | C1-C2-O3-H19 178°; C1-C2-C4-C5 82°; C8-C9-C10-F11 -28° | 0.000 |
| 2 | C1-C2-O3-H19 178°; C1-C2-C4-C5 -96°; C8-C9-C10-F11 25° | 0.003 |
| 3 | C1-C2-O3-H19 53°; C1-C2-C4-C5 -76°; C8-C9-C10-F11 -28° | 0.035 |